Computed reaction enthalpies from bond strengths (isolated molecules, 298.15 K, bond dissociation enthalpies in kJ/mol, machine-learned potential, ±2 kJ/mol)

N#Cc1c[nH]c(O)n1 + water, O -> Oc1c[nH]c(O)n1 + hydrogen cyanide, C#N: ΔH 59.6 kJ/mol
  broken: C-C in N#Cc1c[nH]c(O)n1 581.4, O-H in water, O 496.4
  formed: C-O in Oc1c[nH]c(O)n1 489.9, C-H in hydrogen cyanide, C#N 528.3